## Proton affinities, computed (isolated molecules, 298.15 K, from a machine-learned potential, ±2 kJ/mol)

### CSC1CC1C=Cc1ccc(F)cc1

ion formed,atom,proton affinity (kJ/mol)
C[SH+]C1CC1C=Cc1ccc(F)cc1,S,851

### O=C(O)c1cccc(C(=O)NCO)c1

ion formed,atom,proton affinity (kJ/mol)
O=C(O)c1cccc(C(=[OH+])NCO)c1,O,882
O=C(NCO)c1cccc(C(O)=[OH+])c1,O,820

### CSC(C)CCc1ccccc1

ion formed,atom,proton affinity (kJ/mol)
C[SH+]C(C)CCc1ccccc1,S,886

### O=C(CBr)Nc1cccc(Br)c1

ion formed,atom,proton affinity (kJ/mol)
[OH+]=C(CBr)Nc1cccc(Br)c1,O,852

### O=C(Cl)CC(F)F

ion formed,atom,proton affinity (kJ/mol)
[OH+]=C(Cl)CC(F)F,O,731

### CC(=O)OC1CCC(CN)C1

ion formed,atom,proton affinity (kJ/mol)
CC(=O)OC1CCC(C[NH3+])C1,N,970
CC(=[OH+])OC1CCC(CN)C1,O,872

### CCc1cc(Br)ncn1

ion formed,atom,proton affinity (kJ/mol)
CCc1cc(Br)nc[nH+]1,N,900
CCc1cc(Br)[nH+]cn1,N,891

### Cc1cccc(C(=O)NCC(C)C)c1

ion formed,atom,proton affinity (kJ/mol)
Cc1cccc(C(=[OH+])NCC(C)C)c1,O,927

### CCCNC(=O)C[N+](=O)[O-]

ion formed,atom,proton affinity (kJ/mol)
CCCNC(=[OH+])C[N+](=O)[O-],O,858

### O=CCNC(=O)NCCl

ion formed,atom,proton affinity (kJ/mol)
O=CCNC(=[OH+])NCCl,O,879

### CC(=O)OC1CC(=O)N(O)C1

ion formed,atom,proton affinity (kJ/mol)
CC(=O)OC1CC(=[OH+])N(O)C1,O,884
CC(=[OH+])OC1CC(=O)N(O)C1,O,801
CC(=O)[OH+]C1CC(=O)N(O)C1,O,733